# Calculated bond strengths of NC(=O)c1cccc(C(F)(F)F)n1 (isolated molecules, 298.15 K, from a machine-learned potential, ±2 kJ/mol)

| bond | radicals formed | bond dissociation enthalpy (kJ/mol) |
| --- | --- | --- |
| C-C | N[C]=O + FC(F)(F)c1ccc[c]n1 | 418 |
| C-C | NC(=O)c1ccc[c]n1 + F[C](F)F | 435 |
| C-N | [NH2] + O=[C]c1cccc(C(F)(F)F)n1 | 441 |
| C-H | NC(=O)c1c[c]cc(C(F)(F)F)n1 + [H] | 473 |
| C-H | NC(=O)c1cc[c]c(C(F)(F)F)n1 + [H] | 481 |
| C-H | NC(=O)c1[c]ccc(C(F)(F)F)n1 + [H] | 486 |
| N-H | [NH]C(=O)c1cccc(C(F)(F)F)n1 + [H] | 490 |
| C-F | NC(=O)c1cccc([C](F)F)n1 + [F] | 495 |